Enthalpies of isomers of C9H11F2N, calculated (gas phase, 298.15 K, machine-learned potential, ±0.5 kcal/mol)

isomer: ΔH relative to the lowest isomer listed (kcal/mol)
NC[C@@H](CF)c1ccc(F)cc1: 0.0
N#CC[C@@H]1C=CCC[C@H]1C(F)F: 2.4